## Conformers of COC[C@@H]1N[C@H]1Oc1ccccc1 (computed, gas phase, atoms numbered as in the SMILES, hydrogens last, ±0.1 kcal/mol)

conformer: shape, ΔE (kcal/mol)
1: C1-O2-C3-C4 -178°; O2-C3-C4-N5 39°; N5-C6-O7-C8 -84°; C6-O7-C8-C9 11°, 0.00
2: C1-O2-C3-C4 179°; O2-C3-C4-N5 154°; N5-C6-O7-C8 158°; C6-O7-C8-C9 -11°, 0.31
3: C1-O2-C3-C4 179°; O2-C3-C4-N5 159°; N5-C6-O7-C8 -83°; C6-O7-C8-C9 -171°, 0.72
4: C1-O2-C3-C4 -178°; O2-C3-C4-N5 40°; N5-C6-O7-C8 153°; C6-O7-C8-C9 180°, 0.78
5: C1-O2-C3-C4 71°; O2-C3-C4-N5 -92°; N5-C6-O7-C8 -84°; C6-O7-C8-C9 -169°, 1.00